# Computed conformers (gas phase, atoms numbered as in the SMILES, hydrogens last, machine-learned potential, ±0.4 kJ/mol)

## CS[C@H](N)C(=O)OCC(=O)O

conformer: shape, energy above the lowest (kJ/mol)
1: C1-S2-C3-N4 66°; S2-C3-N4-H16 -80°; S2-C3-C5-O6 98°; C3-C5-O7-C8 176°; C5-O7-C8-C9 -73°, 0.0
2: C1-S2-C3-N4 -167°; S2-C3-N4-H16 -73°; S2-C3-C5-O6 88°; C3-C5-O7-C8 176°; C5-O7-C8-C9 -77°, 4.4
3: C1-S2-C3-N4 -163°; S2-C3-N4-H16 -75°; S2-C3-C5-O6 92°; C3-C5-O7-C8 176°; C5-O7-C8-C9 -69°, 8.3
4: C1-S2-C3-N4 -164°; S2-C3-N4-H16 -69°; S2-C3-C5-O6 -86°; C3-C5-O7-C8 -177°; C5-O7-C8-C9 -74°, 10.5

## CS[C@H](N)C(=O)OCC(C)(C)C

1: C1-S2-C3-N4 59°; S2-C3-N4-H17 43°; S2-C3-C5-O6 93°; C3-C5-O7-C8 175°; C5-O7-C8-C9 -170°, 0.0
2: C1-S2-C3-N4 -168°; S2-C3-N4-H17 53°; S2-C3-C5-O6 -90°; C3-C5-O7-C8 -174°; C5-O7-C8-C9 102°, 3.7
3: C1-S2-C3-N4 -159°; S2-C3-N4-H17 43°; S2-C3-C5-O6 94°; C3-C5-O7-C8 176°; C5-O7-C8-C9 174°, 4.5
4: C1-S2-C3-N4 58°; S2-C3-N4-H17 49°; S2-C3-C5-O6 -90°; C3-C5-O7-C8 -178°; C5-O7-C8-C9 -172°, 8.5
5: C1-S2-C3-N4 55°; S2-C3-N4-H17 51°; S2-C3-C5-O6 -92°; C3-C5-O7-C8 178°; C5-O7-C8-C9 -104°, 9.3

## CS[C@H](N)C(=O)OCC(C)C

1: C1-S2-C3-N4 58°; S2-C3-N4-H16 -79°; S2-C3-C5-O6 92°; C3-C5-O7-C8 172°; C5-O7-C8-C9 -80°, 0.0
2: C1-S2-C3-N4 57°; S2-C3-N4-H16 44°; S2-C3-C5-O6 92°; C3-C5-O7-C8 175°; C5-O7-C8-C9 -176°, 2.9

## CS[C@H](N)C(=O)OCC1CC1

1: C1-S2-C3-N4 57°; S2-C3-N4-H16 43°; S2-C3-C5-O6 91°; C3-C5-O7-C8 176°; C5-O7-C8-C9 79°, 0.0
2: C1-S2-C3-N4 -157°; S2-C3-N4-H16 42°; S2-C3-C5-O6 97°; C3-C5-O7-C8 175°; C5-O7-C8-C9 -173°, 3.2
3: C1-S2-C3-N4 -157°; S2-C3-N4-H16 43°; S2-C3-C5-O6 96°; C3-C5-O7-C8 177°; C5-O7-C8-C9 78°, 4.4
4: C1-S2-C3-N4 -164°; S2-C3-N4-H16 53°; S2-C3-C5-O6 -87°; C3-C5-O7-C8 -175°; C5-O7-C8-C9 177°, 5.8
5: C1-S2-C3-N4 -162°; S2-C3-N4-H16 44°; S2-C3-C5-O6 93°; C3-C5-O7-C8 176°; C5-O7-C8-C9 174°, 8.7